**Reaction energies (calculated, isolated molecules, 298.15 K, from a machine-learned potential, ±3 kJ/mol)**

| reaction | reaction enthalpy (kJ/mol) | Gibbs energy of reaction (kJ/mol) |
| --- | --- | --- |
| O=[N+]([O-])c1cnccc1Br + nitric acid (O[N+](=O)[O-]) ⇌ O=[N+]([O-])c1nccc(Br)c1[N+](=O)[O-] + water (O) | -86.0 | -80.0 |
| O=[N+]([O-])c1cnccc1Br + chlorine (ClCl) ⇌ O=[N+]([O-])c1cnc(Cl)cc1Br + hydrogen chloride (Cl) | -122.0 | -119.9 |
| O=[N+]([O-])c1cnccc1Br + 3 hydrogen ([H][H]) ⇌ Nc1cnccc1Br + 2 water (O) | -498.8 | -484.6 |
| O=[N+]([O-])c1cnccc1Br + chlorine (ClCl) ⇌ O=[N+]([O-])c1c(Br)ccnc1Cl + hydrogen chloride (Cl) | -113.5 | -112.1 |
| O=[N+]([O-])c1cnccc1Br + nitric acid (O[N+](=O)[O-]) ⇌ O=[N+]([O-])c1cc(Br)c([N+](=O)[O-])cn1 + water (O) | -104.0 | -98.6 |
| O=[N+]([O-])c1cnccc1Br + hydrogen chloride (Cl) ⇌ O=[N+]([O-])c1cnccc1Cl + hydrogen bromide (Br) | 4.5 | 4.3 |
| C=CCC(C=O)C=COC(F)(F)F + hydrogen cyanide (C#N) ⇌ C=CCC(C=COC(F)(F)F)C(O)C#N | -56.1 | -9.2 |
| C=CCC(C=O)C=COC(F)(F)F + water (O) ⇌ C=CCC(C=COC(F)(F)F)C(O)O | -29.7 | 18.8 |
| C=CCC(C=O)C=COC(F)(F)F + hydrogen chloride (Cl) ⇌ O=CC(C=COC(F)(F)F)CCCCl | -58.8 | -13.3 |
| C=CCC(C=O)C=COC(F)(F)F + hydrogen ([H][H]) ⇌ C=CCC(C=O)CCOC(F)(F)F | -127.4 | -89.4 |
| C=CCC(C=O)C=COC(F)(F)F + hydrogen chloride (Cl) ⇌ CC(Cl)CC(C=O)C=COC(F)(F)F | -74.7 | -29.5 |
| C=CCC(C=O)C=COC(F)(F)F + hydrogen peroxide (OO) ⇌ C=CCC(C=COC(F)(F)F)C(=O)O + water (O) | -369.1 | -363.6 |
| C=CCC(C=O)C=COC(F)(F)F + methane (C) ⇌ ethylene (C=C) + CCC(C=O)C=COC(F)(F)F | 20.2 | 15.8 |
| C=CCC(C=O)C=COC(F)(F)F + water (O) ⇌ C=CCC(C=O)C(O)COC(F)(F)F | -45.6 | 3.4 |
| COC1CCC(=O)C(CO)C1 + chlorine (ClCl) ⇌ COC1CCC(=O)C(CO)C1Cl + hydrogen chloride (Cl) | -111.6 | -108.1 |
| COC1CCC(=O)C(CO)C1 + hydrogen ([H][H]) ⇌ COC1CCC(O)C(CO)C1 | -57.6 | -20.6 |
| COC1CCC(=O)C(CO)C1 + chlorine (ClCl) ⇌ COC1CCC(=O)C(Cl)(CO)C1 + hydrogen chloride (Cl) | -121.1 | -116.0 |
| COC1CCC(=O)C(CO)C1 ⇌ C=C1CC(OC)CCC1=O + water (O) | 44.8 | -4.1 |
| COC1CCC(=O)C(CO)C1 + methanol (CO) ⇌ COC1CCC(O)(OC)C(CO)C1 | -34.5 | 22.2 |
| COC1CCC(=O)C(CO)C1 + water (O) ⇌ COC1CCC(O)(O)C(CO)C1 | -28.1 | 22.0 |
| COC1CCC(=O)C(CO)C1 ⇌ COC1CCC(=O)C(C=O)C1 + hydrogen ([H][H]) | 85.8 | 46.4 |
| COC1CCC(=O)C(CO)C1 + methane (C) ⇌ methanol (CO) + COC1CCC(=O)C(C)C1 | 32.6 | 21.9 |